Proton affinities of FC(F)C1C=C1Oc1ccccc1 (calculated, isolated molecules, 298.15 K, from a machine-learned potential, ±2 kJ/mol)

ion formed: atom | proton affinity (kJ/mol)
FC(F)C1C=C1[OH+]c1ccccc1: O | 727.3